## Computed acidities (gas phase, 298.15 K, ±0.02 eV)

### CN(C)CC(O)O

| ion formed | atom | deprotonation enthalpy (eV) |
| --- | --- | --- |
| CN(C)CC([O-])O | O | 15.747 |

### CSCC(=O)OCC#N

| ion formed | atom | deprotonation enthalpy (eV) |
| --- | --- | --- |
| CS[CH-]C(=O)OCC#N | C | 15.064 |
| CSCC(=O)O[CH-]C#N | C | 15.675 |